## Proton affinity by substituent, computed (isolated molecules, 298.15 K, from a machine-learned potential, ±3 kJ/mol)

substituent,molecule,product,proton affinity (kJ/mol)
hydroxymethyl,CN(C)c1cccc(C(=O)OCCO)c1,CN(C)c1cccc(C(=O)[OH+]CCO)c1,810
mercapto,CN(C)c1cccc(C(=O)OCS)c1,CN(C)c1cccc(C(=O)[OH+]CS)c1,788
hydroxy,CN(C)c1cccc(C(=O)OCO)c1,CN(C)c1cccc(C(=O)[OH+]CO)c1,787
ethyl,CCCOC(=O)c1cccc(N(C)C)c1,CCC[OH+]C(=O)c1cccc(N(C)C)c1,806
methoxy,COCOC(=O)c1cccc(N(C)C)c1,COC[OH+]C(=O)c1cccc(N(C)C)c1,804
tert-butyl,CN(C)c1cccc(C(=O)OCC(C)(C)C)c1,CN(C)c1cccc(C(=O)[OH+]CC(C)(C)C)c1,809
methylthio,CSCOC(=O)c1cccc(N(C)C)c1,CSC[OH+]C(=O)c1cccc(N(C)C)c1,803
ethynyl,C#CCOC(=O)c1cccc(N(C)C)c1,C#CC[OH+]C(=O)c1cccc(N(C)C)c1,790
vinyl,C=CCOC(=O)c1cccc(N(C)C)c1,C=CC[OH+]C(=O)c1cccc(N(C)C)c1,805
methoxycarbonyl,COC(=O)COC(=O)c1cccc(N(C)C)c1,COC(=O)C[OH+]C(=O)c1cccc(N(C)C)c1,821
acetyl,CC(=O)COC(=O)c1cccc(N(C)C)c1,CC(=O)C[OH+]C(=O)c1cccc(N(C)C)c1,826
isopropyl,CC(C)COC(=O)c1cccc(N(C)C)c1,CC(C)C[OH+]C(=O)c1cccc(N(C)C)c1,808
cyclopropyl,CN(C)c1cccc(C(=O)OCC2CC2)c1,CN(C)c1cccc(C(=O)[OH+]CC2CC2)c1,809
methyl,CCOC(=O)c1cccc(N(C)C)c1,CC[OH+]C(=O)c1cccc(N(C)C)c1,795